# Computed isomers (isolated molecules, 298.15 K, ±2 kJ/mol)

## C6H10N2S

isomer: relative enthalpy (kJ/mol)
CN(C)c1ccc(N)s1: 52.9
C=CNC(=S)NC1CC1: 93.6
CS/C=C/N(C)CC#N: 104.0
CSc1ccc(CN)[nH]1: 0.0
CC(C)(C)c1nncs1: 15.5

## C10H5BrN2

N#Cc1ccc2ccc(Br)nc2c1: 0.0
N#Cc1ccc2ccc(Br)cc2n1: 13.7

## C5H7ClF2O2

O=C(O)[C@H](CCCl)C(F)F: 4.2
O=C(O)CC[C@H](Cl)C(F)F: 0.0
O=C(CC(F)F)OCCCl: 45.3
O=C(O)[C@H](CCl)CC(F)F: 6.0
O=C(CCCl)OCC(F)F: 49.0
CC(=O)O[C@H](Cl)CC(F)F: 27.2

## C10H19N3

C1CN[C@H]2CCN[C@]23NCC[C@@H]3C1: 45.7
C1CC[C@H]2NCN[C@H]3NC[C@H]3[C@@H]2C1: 107.6
C1CC[C@]23CCCN[C@H]2NN[C@@H]3C1: 100.2
C1C[C@H]2CC[C@H]3NCN[C@H]3N[C@@H]2C1: 53.7
CC(C)(C)CC(C)(C)c1nc[nH]n1: 0.0
C#CN1[C@H](C)[C@@H](C)N[C@]1(C)N(C)C: 234.8
C(=N\C1CNCCNC1)/C1CCC1: 204.3
CC(C)(C)[C@H]1CN[C@](C#N)(CN)C1: 29.6
C1C[C@H]2NCC[C@H]3NCNC[C@]23C1: 37.2
C=C[C@H]1C[C@H]2NCCCNC[C@H]2N1: 153.1
C1CC[C@]23NCN[C@H]2NCC[C@H]3C1: 25.4
C(=N\C1CCCCC1)/[C@H]1CCNN1: 151.2